## Calculated deprotonation enthalpies (gas phase, 298.15 K, ±0.5 kcal/mol)

### C#CCOC(=O)NCC

ion formed,atom,deprotonation enthalpy (kcal/mol)
C#CCOC(=O)[N-]CC,N,357.1
[C-]#CCOC(=O)NCC,C,365.5

### CCOC(=O)NCC#N

ion formed,atom,deprotonation enthalpy (kcal/mol)
CCOC(=O)[N-]CC#N,N,345.7
CCOC(=O)N[CH-]C#N,C,363.7

### CCC1CC(N)C(=O)O1

ion formed,atom,deprotonation enthalpy (kcal/mol)
CCC1C[C-](N)C(=O)O1,C,369.0
CCC1CC([NH-])C(=O)O1,N,379.9